Effects of one substituent (calculated, isolated molecules, 298.15 K, ±0.5 kcal/mol)

Bond dissociation enthalpy:

| substituent | molecule | product | bond dissociation enthalpy (kcal/mol) |
| --- | --- | --- | --- |
| isopropyl | COC(=O)c1ccc2c(C(C)C)c[nH]c2c1 | COC(=O)c1c[c]c2c(C(C)C)c[nH]c2c1 + [H] | 112.4 |
| nitro | COC(=O)c1ccc2c([N+](=O)[O-])c[nH]c2c1 | COC(=O)c1c[c]c2c([N+](=O)[O-])c[nH]c2c1 + [H] | 115.3 |
| chloro | COC(=O)c1ccc2c(Cl)c[nH]c2c1 | COC(=O)c1c[c]c2c(Cl)c[nH]c2c1 + [H] | 114.4 |
| H | COC(=O)c1ccc2cc[nH]c2c1 | COC(=O)c1c[c]c2cc[nH]c2c1 + [H] | 113.3 |
| carboxy | COC(=O)c1ccc2c(C(=O)O)c[nH]c2c1 | COC(=O)c1c[c]c2c(C(=O)O)c[nH]c2c1 + [H] | 114.9 |

| substituent | molecule | product | bond dissociation enthalpy (kcal/mol) |
| --- | --- | --- | --- |
| ethyl | CCCNC(=O)NCOC | CCCN[C]=O + COC[NH] | 95.6 |
| tert-butyl | COCNC(=O)NCC(C)(C)C | COC[NH] + CC(C)(C)CN[C]=O | 95.6 |
| acetyl | COCNC(=O)NCC(C)=O | COC[NH] + CC(=O)CN[C]=O | 95.1 |
| fluoro | COCNC(=O)NCF | COC[NH] + O=[C]NCF | 97.3 |
| benzyl | COCNC(=O)NCCc1ccccc1 | COC[NH] + O=[C]NCCc1ccccc1 | 95.8 |

Deprotonation enthalpy:

| substituent | molecule | product | deprotonation enthalpy (kcal/mol) |
| --- | --- | --- | --- |
| ethynyl | C#CCNC(=O)NCC(=O)O | C#CC[N-]C(=O)NCC(=O)O | 335.3 |
| hydroxymethyl | O=C(O)CNC(=O)NCCO | O=C(O)CNC(=O)[N-]CCO | 341.2 |
| dimethylamino | CN(C)CNC(=O)NCC(=O)O | CN(C)C[N-]C(=O)NCC(=O)O | 340.8 |
| methoxycarbonyl | COC(=O)CNC(=O)NCC(=O)O | COC(=O)C[N-]C(=O)NCC(=O)O | 339.1 |
| tert-butyl | CC(C)(C)CNC(=O)NCC(=O)O | CC(C)(C)C[N-]C(=O)NCC(=O)O | 338.3 |